# Electron affinities of radicals (computed, isolated molecules, 298.15 K, machine-learned potential, ±0.5 kcal/mol)

| radical | anion | electron affinity (kcal/mol) |
| --- | --- | --- |
| C#CCOCC[NH] | C#CCOCC[NH-] | 24.2 |
| CSc1ccoc1C[NH] | CSc1ccoc1C[NH-] | 29.9 |
| CN(C)[CH]C(=O)CS | CN(C)[CH-]C(=O)CS | 35.6 |
| CN(C)CC(=O)[CH]S | CN(C)CC(=O)[CH-]S | 41.5 |
| CCC(C)(C)[CH]C=O | CCC(C)(C)[CH-]C=O | 44.0 |
| CN(C)CC(=O)C[S] | CN(C)CC(=O)C[S-] | 54.8 |
| C[N]c1cncnn1 | C[N-]c1cncnn1 | 58.9 |
| [NH]c1nnn[nH]1 | [NH-]c1nnn[nH]1 | 60.5 |
| NC1=NN=N[N]1 | Nc1nnn[n-]1 | 74.8 |
| [C]#CCOCCN | [C-]#CCOCCN | 76.0 |
| [C]#CC=COP(=O)(O)O | [C-]#CC=COP(=O)(O)O | 90.9 |
| C#CC=COP([O])(=O)O | C#CC=COP(=O)([O-])O | 111.7 |